Tautomers, computed (isolated molecules, 298.15 K, ±1.9 kJ/mol)

tautomer A: tautomer B; ΔH (A to B) (kJ/mol); ΔG (A to B) (kJ/mol)
CS(=O)(=O)c1cocc1O: CS(=O)(=O)C1=COCC1=O; -3.6; -5.9